## Reaction enthalpies from bond strengths (computed, isolated molecules, 298.15 K, bond dissociation enthalpies in kcal/mol, ±0.5 kcal/mol)

NCCc1cccc(C2CC2)c1 + Cl (hydrogen chloride) -> NCCl + Cc1cccc(C2CC2)c1; broken C-C in NCCc1cccc(C2CC2)c1 71.2, Cl-H in Cl (hydrogen chloride) 103.0; formed C-Cl in NCCl 81.9, C-H in Cc1cccc(C2CC2)c1 89.5; ΔH 174.2 - 171.4 = 2.8 kcal/mol

NCCc1cccc(F)c1 + N (ammonia) -> NCc1cccc(F)c1 + CN (methylamine); broken C-C in NCCc1cccc(F)c1 71.1, N-H in N (ammonia) 107.2; formed C-N in NCc1cccc(F)c1 73.4, C-H in CN (methylamine) 92.7; ΔH 178.3 - 166.1 = 12.2 kcal/mol